## Calculated isomers (gas phase, 298.15 K)

### C5H4N2O2S (±0.5 kcal/mol)

isomer,enthalpy above the lowest of these (kcal/mol)
O=C(O)c1cnc(S)nc1,0.0
O=C(O)c1nccnc1S,4.9
C=Cc1snnc1C(=O)O,31.2
O=NOc1ncccc1S,72.2
O=[N+]([O-])c1ccc(S)nc1,75.3
O=[N+]([O-])c1cc(S)ccn1,77.4
O=[N+]([O-])c1cnccc1S,79.9
C=Cc1nc([N+](=O)[O-])cs1,89.3

### C7H12O3 (±0.2 kcal/mol)

isomer,enthalpy above the lowest of these (kcal/mol)
C=C[C@H](OC)OC/C=C\O,0.0
C=C[C@H](OC)OC/C=C/O,1.9

### C5H12N2O (±0.18 kcal/mol)

isomer,enthalpy above the lowest of these (kcal/mol)
NCC/C=N/CCO,0.0
NCC/C=N\CCO,2.8

### C6H11FO (±0.18 kcal/mol)

isomer,enthalpy above the lowest of these (kcal/mol)
O[C@H]1CCC[C@@H](F)C1,0.0
O[C@H]1CCC[C@H](F)C1,0.1